Enthalpies of isomers of C13H19NO4 (computed, gas phase, 298.15 K, ±0.8 kcal/mol):

isomer: enthalpy above the lowest of these (kcal/mol)
CCCOC(=O)[C@@]1(OC)CCCc2ocnc2C1: 0.0
COc1ccc(C(CNC(C)=O)(OC)OC)cc1: 3.7
COc1ccc(CC(NC(C)=O)(OC)OC)cc1: 4.3
CC[C@@H](Oc1ccc(OCCN)cc1)C(=O)OC: 6.5
CCOc1c(O)cc(O[C@@H](C)C(C)=O)cc1NC: 7.4